## Electron affinities of radicals (calculated, gas phase, 298.15 K, ±0.6 kcal/mol)

radical	anion	electron affinity (kcal/mol)
COc1ccc(C[C](O)C#N)cc1	COc1ccc(C[C-](O)C#N)cc1	28.0
COc1ccc(C[C](O)S(C)=O)cc1	COc1ccc(C[C-](O)S(C)=O)cc1	28.6
COc1ccc(CC([NH])O)cc1	COc1ccc(CC([NH-])O)cc1	37.1
CP(C)CC([NH])O	CP(C)CC([NH-])O	37.7
[CH2]S(=O)C(O)Cc1ccc(OC)cc1	[CH2-]S(=O)C(O)Cc1ccc(OC)cc1	48.8
COc1ccc(C(O)CC[O])cc1	COc1ccc(C(O)CC[O-])cc1	50.0
COc1ccc(C([O])CC2CCC2)cc1	COc1ccc(C([O-])CC2CCC2)cc1	52.8
COc1ccc(CC(N)[O])cc1	COc1ccc(CC(N)[O-])cc1	53.5
COCCC([O])c1ccccc1	COCCC([O-])c1ccccc1	53.6
CP(C)C([O])CCCl	CP(C)C([O-])CCCl	54.4
CP(C)C([O])Cc1ccncc1	CP(C)C([O-])Cc1ccncc1	54.7
CP(C)CC(N)[O]	CP(C)CC(N)[O-]	55.6
COc1ccc(CC(O)C[O])cc1	COc1ccc(CC(O)C[O-])cc1	58.4
COc1ccc(CC([O])CO)cc1	COc1ccc(CC([O-])CO)cc1	60.2
COc1ccc(CC([O])O)cc1	COc1ccc(CC([O-])O)cc1	60.4
COc1ccc(C([O])CCO)cc1	COc1ccc(C([O-])CCO)cc1	66.3
COc1ccc(CC([O])C#N)cc1	COc1ccc(CC([O-])C#N)cc1	69.3
COc1ccc(C(O)CB([O])O)cc1	COc1ccc(C(O)CB([O-])O)cc1	87.1